Conformers (computed, isolated molecules, atoms numbered as in the SMILES, hydrogens last, machine-learned potential, ±0.4 kJ/mol)

**C#C[C@@]1(NN)CC[C@H](C(=O)O)[C@@H](Cl)O1**

| conformer | shape | energy above the lowest (kJ/mol) |
| --- | --- | --- |
| 1 | C2-C3-N4-N5 -56°; C3-N4-N5-H17 -82°; C7-C8-C9-O10 -144°; C8-C9-O11-H24 177° | 0.00 |
| 2 | C2-C3-N4-N5 -50°; C3-N4-N5-H17 36°; C7-C8-C9-O10 101°; C8-C9-O11-H24 179°; C2 on C3 equatorial; N4 on C3 axial; C9 on C8 equatorial; Cl13 on C12 equatorial | 0.23 |
| 3 | C2-C3-N4-N5 61°; C3-N4-N5-H17 -82°; C7-C8-C9-O10 -76°; C8-C9-O11-H24 -178°; C2 on C3 equatorial; N4 on C3 axial; C9 on C8 equatorial; Cl13 on C12 equatorial | 3.14 |
| 4 | C2-C3-N4-N5 -52°; C3-N4-N5-H17 -76°; C7-C8-C9-O10 41°; C8-C9-O11-H24 -176° | 4.38 |
| 5 | C2-C3-N4-N5 -64°; C3-N4-N5-H17 85°; C7-C8-C9-O10 -84°; C8-C9-O11-H24 -177° | 9.10 |

**C#C[C@@]1(NN)CC[C@H](C(=O)O)[C@H](Cl)O1**

| conformer | shape | energy above the lowest (kJ/mol) |
| --- | --- | --- |
| 1 | C2-C3-N4-N5 -63°; C3-N4-N5-H17 83°; C7-C8-C9-O10 2°; C8-C9-O11-H24 180° | 0.00 |
| 2 | C2-C3-N4-N5 -59°; C3-N4-N5-H17 -82°; C7-C8-C9-O10 4°; C8-C9-O11-H24 180° | 7.64 |
| 3 | C2-C3-N4-N5 54°; C3-N4-N5-H17 -83°; C7-C8-C9-O10 179°; C8-C9-O11-H24 -180°; C2 on C3 equatorial; N4 on C3 axial; C9 on C8 equatorial; Cl13 on C12 axial | 8.28 |
| 4 | C2-C3-N4-N5 48°; C3-N4-N5-H17 85°; C7-C8-C9-O10 4°; C8-C9-O11-H24 180° | 13.10 |
| 5 | C2-C3-N4-N5 60°; C3-N4-N5-H17 153°; C7-C8-C9-O10 88°; C8-C9-O11-H24 -3°; C2 on C3 axial; N4 on C3 equatorial; C9 on C8 axial; Cl13 on C12 equatorial; hydrogen bond O11-H···O14 1.90 Å | 13.70 |